Tautomeric equilibria (computed, isolated molecules, 298.15 K, ±0.5 kcal/mol)

{"tautomer_a": "C=NOC(=O)CC(F)(F)F", "tautomer_b": "C=NOC(O)=CC(F)(F)F", "delta_h_a_to_b_kcal_per_mol": 19.8, "delta_g_a_to_b_kcal_per_mol": 19.7, "b_at_equilibrium": "<1"}
{"tautomer_a": "CSCC(=O)c1cccc(N(C)C)c1", "tautomer_b": "CSC=C(O)c1cccc(N(C)C)c1", "delta_h_a_to_b_kcal_per_mol": 7.1, "delta_g_a_to_b_kcal_per_mol": 7.0, "b_at_equilibrium": "<1"}